Computed bonds broken and formed (isolated molecules, 298.15 K, bond dissociation enthalpies in kJ/mol, ±2 kJ/mol)

CC(=O)CNC(=S)NBr + ClCl -> S=C(NCl)NBr + CC(=O)CCl: ΔH 53.6 kJ/mol
  broken: N-C in CC(=O)CNC(=S)NBr 336.2, Cl-Cl in ClCl 242.0
  formed: N-Cl in S=C(NCl)NBr 205.7, C-Cl in CC(=O)CCl 318.9